One bond to hydrogen stretched or pressed, calculated positions (Å) and forces (eV/Å, ±0.009). Atoms in the order of the SMILES, hydrogens last

molecule,bond,relaxed length (Å),length (Å),"force on H, away from its neighbour (eV/Å)",energy above the relaxed shape (eV)
C=C(/C=C/C(=O)OC)C(C)=O,C8–H16,1.086,0.956,6.485,0.372
CC#C/C=N/OC(=O)CC1CCC1,C1–H14,1.089,0.958,6.343,0.361
C=C[C@@H](O)S/C=C\c1ccc(C(F)(F)F)cc1,C16–H27,1.080,1.189,-2.802,0.168

# C=C(/C=C/C(=O)OC)C(C)=O

atom,x (Å),y (Å),z (Å),Fx (eV/Å),Fy (eV/Å),Fz (eV/Å)
C1,0.983,-0.493,-2.626,0.027,-0.015,0.019
C2,0.917,-0.458,-1.282,0.015,0.006,0.004
C3,-0.237,0.192,-0.661,0.006,-0.002,0.000
C4,-0.532,0.312,0.640,0.013,0.000,0.005
C5,-1.780,1.011,1.016,0.042,-0.025,0.112
O6,-2.571,1.511,0.254,-0.068,0.031,-0.056
O7,-1.932,1.026,2.351,0.169,-0.055,-0.049
C8,-3.118,1.684,2.802,4.944,2.852,2.390
C9,2.019,-1.064,-0.466,-0.032,0.007,-0.004
C10,3.113,-1.823,-1.178,0.027,0.018,0.013
O11,2.042,-0.950,0.742,0.002,-0.007,0.005
H12,0.203,-0.045,-3.224,-0.019,0.007,-0.015
H13,1.803,-0.957,-3.152,-0.009,0.000,0.001
H14,-0.948,0.623,-1.359,-0.008,0.001,-0.004
H15,0.096,-0.071,1.426,-0.010,0.006,-0.008
H16,-3.892,1.258,2.438,-5.235,-2.916,-2.479
H17,-3.110,2.727,2.496,0.080,0.050,0.065
H18,-3.105,1.600,3.882,0.064,0.061,0.025
H19,3.800,-2.203,-0.430,-0.004,-0.009,-0.003
H20,3.652,-1.172,-1.864,0.004,0.002,-0.006
H21,2.701,-2.650,-1.755,-0.009,-0.013,-0.012

# CC#C/C=N/OC(=O)CC1CCC1

atom,x (Å),y (Å),z (Å),Fx (eV/Å),Fy (eV/Å),Fz (eV/Å)
C1,3.800,1.843,4.365,0.648,4.180,-4.307
C2,3.507,1.263,3.061,-0.006,0.036,-0.144
C3,3.243,0.791,1.980,0.005,0.018,0.031
C4,3.015,0.256,0.685,-0.003,-0.013,-0.013
N5,1.822,-0.047,0.326,0.012,0.000,-0.005
O6,1.870,-0.543,-0.988,0.014,0.003,0.001
C7,0.639,-0.891,-1.500,-0.015,0.000,0.026
O8,0.630,-1.329,-2.613,0.004,0.000,-0.012
C9,-0.571,-0.698,-0.627,0.015,0.022,0.004
C10,-1.840,-1.022,-1.377,-0.036,-0.015,-0.010
C11,-2.315,-0.064,-2.492,0.004,-0.005,0.028
C12,-3.764,-0.315,-2.021,0.003,0.014,0.015
C13,-3.189,-0.780,-0.664,0.021,0.023,-0.015
H14,3.703,1.185,5.055,-0.647,-4.359,4.562
H15,3.118,2.664,4.576,0.024,0.070,-0.070
H16,4.819,2.224,4.394,-0.024,0.065,-0.072
H17,3.851,0.113,0.006,-0.014,0.001,0.013
H18,-0.581,0.331,-0.263,-0.001,-0.014,-0.006
H19,-0.454,-1.320,0.263,0.005,0.002,-0.007
H20,-1.799,-2.039,-1.767,0.003,0.005,0.001
H21,-2.047,-0.309,-3.515,0.005,-0.004,-0.017
H22,-2.004,0.959,-2.274,-0.003,-0.006,-0.004
H23,-4.214,-1.145,-2.562,-0.008,-0.010,-0.006
H24,-4.454,0.525,-2.020,-0.002,-0.002,0.001
H25,-3.111,0.056,0.033,-0.003,0.001,0.001
H26,-3.661,-1.620,-0.160,-0.003,-0.010,0.003

# C=C[C@@H](O)S/C=C\c1ccc(C(F)(F)F)cc1

atom,x (Å),y (Å),z (Å),Fx (eV/Å),Fy (eV/Å),Fz (eV/Å)
C1,-0.843,4.551,-2.355,-0.002,-0.007,-0.003
C2,0.200,3.726,-2.391,-0.006,0.000,0.007
C3,1.041,3.393,-1.203,-0.015,0.013,-0.003
O4,0.620,4.146,-0.100,-0.014,0.015,-0.025
S5,1.036,1.591,-0.861,0.000,-0.016,-0.008
C6,-0.666,1.374,-0.542,-0.018,0.002,0.003
C7,-1.269,0.296,-0.013,0.013,0.002,0.000
C8,-0.684,-0.968,0.431,-0.017,-0.041,0.036
C9,-1.404,-1.743,1.350,-0.005,0.017,-0.017
C10,-0.904,-2.944,1.830,0.015,0.039,-0.031
C11,0.331,-3.397,1.384,0.091,-0.061,-0.020
C12,0.887,-4.705,1.856,0.033,-0.007,-0.001
F13,0.217,-5.194,2.904,-0.010,-0.001,0.008
F14,0.844,-5.639,0.894,-0.006,-0.004,-0.004
F15,2.171,-4.595,2.221,-0.007,-0.004,0.008
C16,1.054,-2.656,0.455,2.287,-0.887,-0.840
C17,0.551,-1.454,-0.018,0.081,0.023,-0.057
H18,-1.416,4.749,-3.249,0.000,0.002,0.001
H19,-1.132,5.046,-1.440,0.005,0.001,-0.002
H20,0.490,3.232,-3.309,0.006,0.002,0.003
H21,2.095,3.573,-1.437,0.010,-0.001,-0.003
H22,1.103,3.839,0.670,0.016,-0.012,0.026
H23,-1.268,2.237,-0.797,0.014,-0.002,0.002
H24,-2.338,0.387,0.141,0.003,-0.003,-0.003
H25,-2.366,-1.389,1.695,0.003,-0.002,0.002
H26,-1.468,-3.522,2.546,0.001,-0.008,0.001
H27,2.103,-3.057,0.064,-2.475,0.934,0.924
H28,1.115,-0.910,-0.760,-0.001,0.006,-0.006